**Isomers (calculated, gas phase, 298.15 K)**

C8H15NOS (±0.009 eV)

{"isomer": "CC(=O)N[C@@H]1C[C@H](C)CCS1", "delta_h_relative_to_the_lowest_isomer_listed_ev": 0.006}
{"isomer": "CC(=O)N[C@@H]1C[C@@H](C)CCS1", "delta_h_relative_to_the_lowest_isomer_listed_ev": 0.000}

C8H10N2O2Si (±0.02 eV)

{"isomer": "O=C(Cc1ccncc1)O/N=C\\[SiH3]", "delta_h_relative_to_the_lowest_isomer_listed_ev": 0.000}
{"isomer": "O=[N+]([O-])c1ccc([C@@H]2N[C@H]2[SiH3])cc1", "delta_h_relative_to_the_lowest_isomer_listed_ev": 1.926}
{"isomer": "N=C([SiH3])Cc1ccc([N+](=O)[O-])cc1", "delta_h_relative_to_the_lowest_isomer_listed_ev": 1.352}
{"isomer": "N=C(C[SiH3])c1ccc([N+](=O)[O-])cc1", "delta_h_relative_to_the_lowest_isomer_listed_ev": 1.045}

C13H16O2 (±0.03 eV)

{"isomer": "COCCC=C=Cc1ccc(OC)cc1", "delta_h_relative_to_the_lowest_isomer_listed_ev": 0.291}
{"isomer": "COCC=C=CCc1ccc(OC)cc1", "delta_h_relative_to_the_lowest_isomer_listed_ev": 0.433}
{"isomer": "COc1ccc(CC=C=CCCO)cc1", "delta_h_relative_to_the_lowest_isomer_listed_ev": 0.000}

C7H9BN2O4S (±0.011 eV)

{"isomer": "O=C(O/C=C\\B(O)O)c1nc(CS)c[nH]1", "delta_h_relative_to_the_lowest_isomer_listed_ev": 0.000}
{"isomer": "O=C(O/C=C/B(O)O)c1nc(CS)c[nH]1", "delta_h_relative_to_the_lowest_isomer_listed_ev": 0.139}

C13H23N3O2Si (±0.013 eV)

{"isomer": "C[C@@H]1CC[C@H](NC(=O)c2conc2N)[C@@H]1[Si](C)(C)C", "delta_h_relative_to_the_lowest_isomer_listed_ev": 0.133}
{"isomer": "C[C@@H]1CC[C@@H](NC(=O)c2conc2N)[C@@H]1[Si](C)(C)C", "delta_h_relative_to_the_lowest_isomer_listed_ev": 0.084}
{"isomer": "C[C@@H]1CC[C@H](NC(=O)c2conc2N)[C@H]1[Si](C)(C)C", "delta_h_relative_to_the_lowest_isomer_listed_ev": 0.000}
{"isomer": "C[C@@H]1CC[C@@H](NC(=O)c2conc2N)[C@H]1[Si](C)(C)C", "delta_h_relative_to_the_lowest_isomer_listed_ev": 0.053}

C8H8 (±0.008 eV)

{"isomer": "C#C/C=C\\CCC#C", "delta_h_relative_to_the_lowest_isomer_listed_ev": 0.000}
{"isomer": "C#C/C=C/CCC#C", "delta_h_relative_to_the_lowest_isomer_listed_ev": 0.025}

C6H13NO3S2 (±0.01 eV)

{"isomer": "CS(=O)(=O)[C@@H]1CN[C@H](O)C[C@@H]1S", "delta_h_relative_to_the_lowest_isomer_listed_ev": 0.078}
{"isomer": "CS(=O)(=O)[C@@H]1CN[C@@H](O)C[C@H]1S", "delta_h_relative_to_the_lowest_isomer_listed_ev": 0.000}
{"isomer": "CS(=O)(=O)[C@@H]1CN[C@@H](O)C[C@@H]1S", "delta_h_relative_to_the_lowest_isomer_listed_ev": 0.043}
{"isomer": "CS(=O)(=O)[C@@H]1CN[C@H](O)C[C@H]1S", "delta_h_relative_to_the_lowest_isomer_listed_ev": 0.024}

C5H9NO6 (±0.01 eV)

{"isomer": "CC(=O)O[C@@H](O)[C@H](O)C[N+](=O)[O-]", "delta_h_relative_to_the_lowest_isomer_listed_ev": 0.000}
{"isomer": "CC(=O)O[C@@H](O)[C@@H](O)C[N+](=O)[O-]", "delta_h_relative_to_the_lowest_isomer_listed_ev": 0.041}